**Reaction energies, calculated (isolated molecules, 298.15 K, machine-learned potential, ±2 kJ/mol)**

| reaction | ΔH (kJ/mol) | ΔG (kJ/mol) |
| --- | --- | --- |
| c1ncncn1 + ClCl (chlorine) → Clc1ncncn1 + Cl (hydrogen chloride) | -124.4 | -125.0 |
| c1ncncn1 + O[N+](=O)[O-] (nitric acid) → O=[N+]([O-])c1ncncn1 + O (water) | -92.1 | -90.0 |
| CC=NCC(N)=O + C (methane) → C=NCC(N)=O + CC (ethane) | 37.1 | 34.9 |
| CC=NCC(N)=O + O (water) → CC=NCC(=O)O + N (ammonia) | 14.8 | 16.6 |
| CC=NCC(N)=O + [H][H] (hydrogen) → CCNCC(N)=O | -82.8 | -45.2 |
| CC=NCC(N)=O + ClCl (chlorine) → NC(=O)CN=CCCl + Cl (hydrogen chloride) | -106.4 | -103.6 |
| CC=NCC(N)=O + ClCl (chlorine) → CC=NC(Cl)C(N)=O + Cl (hydrogen chloride) | -112.2 | -109.8 |